**Bond dissociation enthalpy by substituent (computed, gas phase, 298.15 K, from a machine-learned potential, ±0.6 kcal/mol)**

substituent	molecule	product	bond dissociation enthalpy (kcal/mol)
trifluoromethyl	NC(=O)c1ccc2nc(C(F)(F)F)[nH]c2c1	NC(=O)c1c[c]c2nc(C(F)(F)F)[nH]c2c1 + [H]	115.2
carbamoyl	NC(=O)c1ccc2nc(C(N)=O)[nH]c2c1	NC(=O)c1c[c]c2nc(C(N)=O)[nH]c2c1 + [H]	114.8
fluoro	NC(=O)c1ccc2nc(F)[nH]c2c1	NC(=O)c1c[c]c2nc(F)[nH]c2c1 + [H]	115.1
isopropyl	CC(C)c1nc2ccc(C(N)=O)cc2[nH]1	CC(C)c1nc2[c]cc(C(N)=O)cc2[nH]1 + [H]	114.6
phenyl	NC(=O)c1ccc2nc(-c3ccccc3)[nH]c2c1	NC(=O)c1c[c]c2nc(-c3ccccc3)[nH]c2c1 + [H]	114.7
mercapto	NC(=O)c1ccc2nc(S)[nH]c2c1	NC(=O)c1c[c]c2nc(S)[nH]c2c1 + [H]	114.9
methylthio	CSc1nc2ccc(C(N)=O)cc2[nH]1	CSc1nc2[c]cc(C(N)=O)cc2[nH]1 + [H]	114.7
vinyl	C=Cc1nc2ccc(C(N)=O)cc2[nH]1	C=Cc1nc2[c]cc(C(N)=O)cc2[nH]1 + [H]	114.8